Reaction thermochemistry, calculated (gas phase, 298.15 K, ±2 to 5 kJ/mol)

reaction: type; heat of reaction (kJ/mol); Gibbs energy of reaction (kJ/mol)
FC1CC(Br)CO1 + ammonia, N = NC1COC(F)C1 + hydrogen bromide, Br: exchange of bromine for amino; 11.8; 14.6
OCC=NCc1ccccc1 + methane, C = C=NCc1ccccc1 + ethanol, CCO: exchange of groups with methane; 40.6; 30.6
COC(=O)C1CCCCC1CO + chlorine, ClCl = COC(=O)C1CCCCC1(Cl)CO + hydrogen chloride, Cl: chlorination of a saturated carbon; -138.8; -134.0
CC(=O)Oc1cscc1C(C)C + chlorine, ClCl = CC(=O)Oc1cscc1C(C)(C)Cl + hydrogen chloride, Cl: chlorination of a saturated carbon; -128.7; -123.0
CC1OC1CC#N + water, O = CC1OC1CC(N)=O: addition of water to the C≡N bond; -82.1; -33.7
CNc1c(Br)c(C(Nc2nc[nH]n2)OC)c2nn[nH]c2c1F + chlorine, ClCl = CNc1c(Br)c(C(Nc2n[nH]c(Cl)n2)OC)c2nn[nH]c2c1F + hydrogen chloride, Cl: chlorination of the aromatic ring; -112.2; -109.1
NC1CC(Cc2ccccc2)CCC1CO + chlorine, ClCl = NC1CC(Cl)(Cc2ccccc2)CCC1CO + hydrogen chloride, Cl: chlorination of a saturated carbon; -132.8; -132.5